Conformers of O=[N+]([O-])C/C=C/S (computed, isolated molecules, atoms numbered as in the SMILES, hydrogens last, ±0.4 kJ/mol)

conformer	shape	ΔE (kJ/mol)
1	O1-N2-C4-C5 72°; N2-C4-C5-C6 112°; C5-C6-S7-H12 1°	0.00
2	O1-N2-C4-C5 112°; N2-C4-C5-C6 -113°; C5-C6-S7-H12 179°	1.58
3	O1-N2-C4-C5 -88°; N2-C4-C5-C6 -1°; C5-C6-S7-H12 -178°	7.44
4	O1-N2-C4-C5 88°; N2-C4-C5-C6 0°; C5-C6-S7-H12 0°	7.52